Conformers (calculated, isolated molecules, atoms numbered as in the SMILES, hydrogens last, ±0.1 kcal/mol)

**CC(C)(C)COC[N@]1C[C@H]1C#CO[C@H](CCN)C(=O)OCCl**

conformer: shape | ΔE (kcal/mol)
1: C1-C2-C5-O6 180°; C2-C5-O6-C7 -180°; C5-O6-C7-N8 178°; O6-C7-N8-C9 34°; C12-O13-C14-C15 -169° | 0.00
2: C1-C2-C5-O6 -61°; C2-C5-O6-C7 -175°; C5-O6-C7-N8 -64°; O6-C7-N8-C9 169°; C12-O13-C14-C15 -164° | 0.89
3: C1-C2-C5-O6 59°; C2-C5-O6-C7 -178°; C5-O6-C7-N8 -65°; O6-C7-N8-C9 170°; C12-O13-C14-C15 -94° | 1.88
4: C1-C2-C5-O6 177°; C2-C5-O6-C7 171°; C5-O6-C7-N8 63°; O6-C7-N8-C9 152°; C12-O13-C14-C15 -60° | 2.10

**O=[N+]([O-])[C@H](Cl)CCl**

1: O1-N2-C4-Cl5 -107°; N2-C4-C6-Cl7 -64° | 0.00
2: O1-N2-C4-Cl5 -105°; N2-C4-C6-Cl7 -170° | 1.53
3: O1-N2-C4-Cl5 8°; N2-C4-C6-Cl7 61° | 1.55

10
O=[N+]([O-])[C@H](Cl)CCl conformer 1, 0.00 kcal/mol
O 1.660 -1.426 -0.875
N 0.554 -0.916 -0.866
O -0.199 -0.794 -1.814
C 0.074 -0.389 0.467
Cl -1.171 -1.482 1.063
C -0.493 0.997 0.306
Cl 0.791 2.101 -0.229
H 0.933 -0.432 1.125
H -1.282 0.995 -0.438
H -0.867 1.344 1.263

10
O=[N+]([O-])[C@H](Cl)CCl conformer 2, 1.53 kcal/mol
O 2.015 1.254 0.453
N 0.807 1.127 0.360
O -0.038 1.833 0.881
C 0.314 -0.032 -0.473
Cl -0.261 0.611 -2.003
C -0.771 -0.749 0.298
Cl -1.177 -2.267 -0.516
H 1.182 -0.653 -0.660
H -1.662 -0.134 0.364
H -0.409 -0.989 1.295

10
O=[N+]([O-])[C@H](Cl)CCl conformer 3, 1.55 kcal/mol
O -0.892 0.537 -2.054
N -0.519 -0.286 -1.252
O -0.060 -1.392 -1.497
C -0.592 0.013 0.239
Cl -1.440 1.506 0.547
C 0.810 -0.005 0.808
Cl 1.841 1.227 0.067
H -1.166 -0.811 0.652
H 1.257 -0.976 0.615
H 0.760 0.188 1.875

**CC(=O)Oc1cc2ccc(C3CC3)cc2o1**

1: C1-C2-O4-C5 -180°; C2-O4-C5-C6 1°; C9-C10-C11-C12 36° | 0.00
2: C1-C2-O4-C5 -180°; C2-O4-C5-C6 0°; C9-C10-C11-C12 -127° | 0.71
3: C1-C2-O4-C5 178°; C2-O4-C5-C6 105°; C9-C10-C11-C12 67° | 1.32
4: C1-C2-O4-C5 -179°; C2-O4-C5-C6 -106°; C9-C10-C11-C12 -60° | 1.40
5: C1-C2-O4-C5 179°; C2-O4-C5-C6 108°; C9-C10-C11-C12 -125° | 1.42

**O=P(O)(O)O/C=C/c1ccc(C(F)(F)F)cc1**

1: O1-P2-O3-H18 33°; O1-P2-O4-H19 27°; O1-P2-O5-C6 38°; P2-O5-C6-C7 161°; C6-C7-C8-C9 172° | 0.00
2: O1-P2-O3-H18 22°; O1-P2-O4-H19 63°; O1-P2-O5-C6 -9°; P2-O5-C6-C7 -170°; C6-C7-C8-C9 18° | 0.58
3: O1-P2-O3-H18 -20°; O1-P2-O4-H19 -22°; O1-P2-O5-C6 -59°; P2-O5-C6-C7 28°; C6-C7-C8-C9 -158° | 0.72
4: O1-P2-O3-H18 -42°; O1-P2-O4-H19 -25°; O1-P2-O5-C6 177°; P2-O5-C6-C7 176°; C6-C7-C8-C9 162° | 1.33
5: O1-P2-O3-H18 -26°; O1-P2-O4-H19 -43°; O1-P2-O5-C6 180°; P2-O5-C6-C7 -165°; C6-C7-C8-C9 20° | 1.39

**O=P(O)(O)O/C=C\c1ccc(C(F)(F)F)cc1**

1: O1-P2-O3-H18 -28°; O1-P2-O4-H19 -32°; O1-P2-O5-C6 -35°; P2-O5-C6-C7 -164°; C6-C7-C8-C9 -178° | 0.00
2: O1-P2-O3-H18 27°; O1-P2-O4-H19 43°; O1-P2-O5-C6 -177°; P2-O5-C6-C7 177°; C6-C7-C8-C9 2° | 1.03
3: O1-P2-O3-H18 18°; O1-P2-O4-H19 -166°; O1-P2-O5-C6 40°; P2-O5-C6-C7 164°; C6-C7-C8-C9 -171° | 1.45
4: O1-P2-O3-H18 -20°; O1-P2-O4-H19 168°; O1-P2-O5-C6 -45°; P2-O5-C6-C7 -168°; C6-C7-C8-C9 -14° | 1.45